Calculated bond strengths (isolated molecules, 298.15 K, some bonds left out, machine-learned potential, ±0.02 eV)

**NCC(O)C(O)CCl**

{"bond": "C-N", "radicals_formed": "amino radical, [NH2] + [CH2]C(O)C(O)CCl", "bond_dissociation_enthalpy_ev": 3.883}
{"bond": "C-C", "radicals_formed": "[CH2]N + O[CH]C(O)CCl", "bond_dissociation_enthalpy_ev": 3.556}
{"bond": "C-O", "radicals_formed": "NC[CH]C(O)CCl + hydroxyl radical, [OH]", "bond_dissociation_enthalpy_ev": 4.270}
{"bond": "C-C", "radicals_formed": "NC[CH]O + O[CH]CCl", "bond_dissociation_enthalpy_ev": 3.612}
{"bond": "C-O", "radicals_formed": "NCC(O)[CH]CCl + hydroxyl radical, [OH]", "bond_dissociation_enthalpy_ev": 4.221}
{"bond": "C-C", "radicals_formed": "NCC(O)[CH]O + [CH2]Cl", "bond_dissociation_enthalpy_ev": 3.743}
{"bond": "C-Cl", "radicals_formed": "[CH2]C(O)C(O)CN + chlorine atom, [Cl]", "bond_dissociation_enthalpy_ev": 3.726}
{"bond": "N-H", "radicals_formed": "[NH]CC(O)C(O)CCl + hydrogen atom, [H]", "bond_dissociation_enthalpy_ev": 4.364}
{"bond": "C-H", "radicals_formed": "N[CH]C(O)C(O)CCl + hydrogen atom, [H]", "bond_dissociation_enthalpy_ev": 4.049}
{"bond": "C-H", "radicals_formed": "NC[C](O)C(O)CCl + hydrogen atom, [H]", "bond_dissociation_enthalpy_ev": 4.102}
{"bond": "O-H", "radicals_formed": "NCC([O])C(O)CCl + hydrogen atom, [H]", "bond_dissociation_enthalpy_ev": 4.677}
{"bond": "C-H", "radicals_formed": "NCC(O)[C](O)CCl + hydrogen atom, [H]", "bond_dissociation_enthalpy_ev": 4.025}
{"bond": "O-H", "radicals_formed": "NCC(O)C([O])CCl + hydrogen atom, [H]", "bond_dissociation_enthalpy_ev": 4.731}
{"bond": "C-H", "radicals_formed": "NCC(O)C(O)[CH]Cl + hydrogen atom, [H]", "bond_dissociation_enthalpy_ev": 4.304}

**COC=CC(=O)CCO**

{"bond": "C-O", "radicals_formed": "methyl radical, [CH3] + [O]C=CC(=O)CCO", "bond_dissociation_enthalpy_ev": 2.864}
{"bond": "C-O", "radicals_formed": "methoxy radical, C[O] + [CH]=CC(=O)CCO", "bond_dissociation_enthalpy_ev": 4.505}
{"bond": "C-C", "radicals_formed": "[CH]=COC + O=[C]CCO", "bond_dissociation_enthalpy_ev": 4.382}
{"bond": "C-C", "radicals_formed": "COC=C[C]=O + [CH2]CO", "bond_dissociation_enthalpy_ev": 3.699}
{"bond": "C-C", "radicals_formed": "[CH2]C(=O)C=COC + [CH2]O", "bond_dissociation_enthalpy_ev": 3.629}
{"bond": "C-O", "radicals_formed": "[CH2]CC(=O)C=COC + hydroxyl radical, [OH]", "bond_dissociation_enthalpy_ev": 4.185}
{"bond": "C-H", "radicals_formed": "[CH2]OC=CC(=O)CCO + hydrogen atom, [H]", "bond_dissociation_enthalpy_ev": 4.329}
{"bond": "C-H", "radicals_formed": "CO[C]=CC(=O)CCO + hydrogen atom, [H]", "bond_dissociation_enthalpy_ev": 4.772}
{"bond": "C-H", "radicals_formed": "COC=[C]C(=O)CCO + hydrogen atom, [H]", "bond_dissociation_enthalpy_ev": 4.890}
{"bond": "C-H", "radicals_formed": "COC=CC(=O)[CH]CO + hydrogen atom, [H]", "bond_dissociation_enthalpy_ev": 4.065}
{"bond": "C-H", "radicals_formed": "COC=CC(=O)C[CH]O + hydrogen atom, [H]", "bond_dissociation_enthalpy_ev": 4.102}
{"bond": "O-H", "radicals_formed": "COC=CC(=O)CC[O] + hydrogen atom, [H]", "bond_dissociation_enthalpy_ev": 4.673}

**Cn1nccc1NO**

{"bond": "C-N", "radicals_formed": "methyl radical, [CH3] + ONC1=CC=N[N]1", "bond_dissociation_enthalpy_ev": 3.417}
{"bond": "C-N", "radicals_formed": "Cn1[c]ccn1 + [NH]O", "bond_dissociation_enthalpy_ev": 3.879}
{"bond": "N-O", "radicals_formed": "Cn1nccc1[NH] + hydroxyl radical, [OH]", "bond_dissociation_enthalpy_ev": 1.858}
{"bond": "C-H", "radicals_formed": "[CH2]n1nccc1NO + hydrogen atom, [H]", "bond_dissociation_enthalpy_ev": 4.102}
{"bond": "C-H", "radicals_formed": "Cn1n[c]cc1NO + hydrogen atom, [H]", "bond_dissociation_enthalpy_ev": 5.071}
{"bond": "C-H", "radicals_formed": "Cn1nc[c]c1NO + hydrogen atom, [H]", "bond_dissociation_enthalpy_ev": 5.222}
{"bond": "N-H", "radicals_formed": "Cn1nccc1[N]O + hydrogen atom, [H]", "bond_dissociation_enthalpy_ev": 3.239}
{"bond": "O-H", "radicals_formed": "Cn1nccc1N[O] + hydrogen atom, [H]", "bond_dissociation_enthalpy_ev": 3.220}

**CSC1CCCNC1**

{"bond": "C-S", "radicals_formed": "methyl radical, [CH3] + [S]C1CCCNC1", "bond_dissociation_enthalpy_ev": 3.187}
{"bond": "C-S", "radicals_formed": "C[S] + [CH]1CCCNC1", "bond_dissociation_enthalpy_ev": 3.206}
{"bond": "C-H", "radicals_formed": "[CH2]SC1CCCNC1 + hydrogen atom, [H]", "bond_dissociation_enthalpy_ev": 4.044}
{"bond": "C-H", "radicals_formed": "CS[C]1CCCNC1 + hydrogen atom, [H]", "bond_dissociation_enthalpy_ev": 4.066}
{"bond": "C-H", "radicals_formed": "CSC1[CH]CCNC1 + hydrogen atom, [H]", "bond_dissociation_enthalpy_ev": 4.261}
{"bond": "C-H", "radicals_formed": "CSC1C[CH]CNC1 + hydrogen atom, [H]", "bond_dissociation_enthalpy_ev": 4.333}
{"bond": "N-H", "radicals_formed": "CSC1CCC[N]C1 + hydrogen atom, [H]", "bond_dissociation_enthalpy_ev": 4.144}
{"bond": "C-H", "radicals_formed": "CSC1[CH]NCCC1 + hydrogen atom, [H]", "bond_dissociation_enthalpy_ev": 3.995}

**CC#COC(F)(F)F**

{"bond": "C-C", "radicals_formed": "methyl radical, [CH3] + [C]#COC(F)(F)F", "bond_dissociation_enthalpy_ev": 5.351}
{"bond": "C-O", "radicals_formed": "[C]#CC + [O]C(F)(F)F", "bond_dissociation_enthalpy_ev": 5.102}
{"bond": "C-O", "radicals_formed": "CC#C[O] + F[C](F)F", "bond_dissociation_enthalpy_ev": 2.764}
{"bond": "C-F", "radicals_formed": "CC#CO[C](F)F + fluorine atom, [F]", "bond_dissociation_enthalpy_ev": 5.549}
{"bond": "C-H", "radicals_formed": "[CH2]C#COC(F)(F)F + hydrogen atom, [H]", "bond_dissociation_enthalpy_ev": 3.993}

**OCSCCl**

{"bond": "C-O", "radicals_formed": "hydroxyl radical, [OH] + [CH2]SCCl", "bond_dissociation_enthalpy_ev": 3.878}
{"bond": "C-S", "radicals_formed": "[CH2]O + [S]CCl", "bond_dissociation_enthalpy_ev": 3.195}
{"bond": "C-S", "radicals_formed": "OC[S] + [CH2]Cl", "bond_dissociation_enthalpy_ev": 3.121}
{"bond": "C-Cl", "radicals_formed": "[CH2]SCO + chlorine atom, [Cl]", "bond_dissociation_enthalpy_ev": 3.336}
{"bond": "O-H", "radicals_formed": "[O]CSCCl + hydrogen atom, [H]", "bond_dissociation_enthalpy_ev": 4.611}
{"bond": "C-H", "radicals_formed": "O[CH]SCCl + hydrogen atom, [H]", "bond_dissociation_enthalpy_ev": 4.002}
{"bond": "C-H", "radicals_formed": "OCS[CH]Cl + hydrogen atom, [H]", "bond_dissociation_enthalpy_ev": 4.056}

**[N-]=[N+]=CC1CC(N)CO1**

{"bond": "C-C", "radicals_formed": "[CH]=[N+]=[N-] + NC1C[CH]OC1", "bond_dissociation_enthalpy_ev": 3.563}
{"bond": "C-N", "radicals_formed": "[N-]=[N+]=CC1C[CH]CO1 + amino radical, [NH2]", "bond_dissociation_enthalpy_ev": 3.686}
{"bond": "C-H", "radicals_formed": "[N-]=[N+]=[C]C1CC(N)CO1 + hydrogen atom, [H]", "bond_dissociation_enthalpy_ev": 4.212}
{"bond": "C-H", "radicals_formed": "[N-]=[N+]=C[C]1CC(N)CO1 + hydrogen atom, [H]", "bond_dissociation_enthalpy_ev": 2.962}
{"bond": "C-H", "radicals_formed": "[N-]=[N+]=CC1[CH]C(N)CO1 + hydrogen atom, [H]", "bond_dissociation_enthalpy_ev": 4.263}
{"bond": "C-H", "radicals_formed": "[N-]=[N+]=CC1C[C](N)CO1 + hydrogen atom, [H]", "bond_dissociation_enthalpy_ev": 3.999}
{"bond": "N-H", "radicals_formed": "[N-]=[N+]=CC1CC([NH])CO1 + hydrogen atom, [H]", "bond_dissociation_enthalpy_ev": 4.354}
{"bond": "C-H", "radicals_formed": "[N-]=[N+]=CC1CC(N)[CH]O1 + hydrogen atom, [H]", "bond_dissociation_enthalpy_ev": 4.055}

**COC1CCCC(N)N1**

{"bond": "C-O", "radicals_formed": "methyl radical, [CH3] + NC1CCCC([O])N1", "bond_dissociation_enthalpy_ev": 3.655}
{"bond": "C-O", "radicals_formed": "methoxy radical, C[O] + NC1CCC[CH]N1", "bond_dissociation_enthalpy_ev": 3.669}
{"bond": "C-N", "radicals_formed": "COC1CCC[CH]N1 + amino radical, [NH2]", "bond_dissociation_enthalpy_ev": 3.716}
{"bond": "C-H", "radicals_formed": "[CH2]OC1CCCC(N)N1 + hydrogen atom, [H]", "bond_dissociation_enthalpy_ev": 4.146}
{"bond": "C-H", "radicals_formed": "CO[C]1CCCC(N)N1 + hydrogen atom, [H]", "bond_dissociation_enthalpy_ev": 4.100}
{"bond": "C-H", "radicals_formed": "COC1[CH]CCC(N)N1 + hydrogen atom, [H]", "bond_dissociation_enthalpy_ev": 4.404}
{"bond": "C-H", "radicals_formed": "COC1C[CH]CC(N)N1 + hydrogen atom, [H]", "bond_dissociation_enthalpy_ev": 4.307}
{"bond": "C-H", "radicals_formed": "COC1CC[CH]C(N)N1 + hydrogen atom, [H]", "bond_dissociation_enthalpy_ev": 4.372}
{"bond": "C-H", "radicals_formed": "COC1CCC[C](N)N1 + hydrogen atom, [H]", "bond_dissociation_enthalpy_ev": 3.984}
{"bond": "N-H", "radicals_formed": "COC1CCCC([NH])N1 + hydrogen atom, [H]", "bond_dissociation_enthalpy_ev": 4.401}
{"bond": "N-H", "radicals_formed": "COC1CCCC(N)[N]1 + hydrogen atom, [H]", "bond_dissociation_enthalpy_ev": 4.165}